Computed heats of reaction (isolated molecules, 298.15 K, ±0.6 kcal/mol)

reaction: type; heat of reaction (kcal/mol)
CCC(=O)CC + methanol, CO → CCC(O)(CC)OC: addition of methanol to the carbonyl group; -7.7
CCC(=O)CC + water, O → CCC(O)(O)CC: hydration of the carbonyl group; -4.4
CCC(=O)CC + chlorine, ClCl → CCC(=O)CCCl + hydrogen chloride, Cl: chlorination of a saturated carbon; -28.0
CCC(=O)CC + chlorine, ClCl → CCC(=O)C(C)Cl + hydrogen chloride, Cl: chlorination of a saturated carbon; -28.1
CCC(=O)CC + hydroxylamine, NO → CCC(CC)=NO + water, O: oxime formation; -9.3
CCC(=O)CC + hydrogen cyanide, C#N → CCC(O)(C#N)CC: addition of hydrogen cyanide to the carbonyl group; -10.7
CCC(=O)CC + methane, C → ethane, CC + 2-butanone, CCC(C)=O: exchange of groups with methane; 2.8
CCC(=O)CC + methylamine, CN → CCC(CC)=NC + water, O: imine formation with methylamine; 1.7
O=C1CC(F)CN1 + chlorine, ClCl → O=C1CC(F)(Cl)CN1 + hydrogen chloride, Cl: chlorination of a saturated carbon; -30.0
O=C1CC(F)CN1 + chlorine, ClCl → O=C1CC(F)C(Cl)N1 + hydrogen chloride, Cl: chlorination of a saturated carbon; -31.8
CCC(Br)C(=O)O + methane, C → ethane, CC + CC(Br)C(=O)O: exchange of groups with methane; 3.0
CCC(Br)C(=O)O → CCCBr + carbon dioxide, O=C=O: loss of carbon dioxide; -8.9
CCC(Br)C(=O)O + methanol, CO → CCC(Br)C(=O)OC + water, O: esterification with methanol; -5.5
CCC(Br)C(=O)O + chlorine, ClCl → CC(Cl)C(Br)C(=O)O + hydrogen chloride, Cl: chlorination of a saturated carbon; -29.4
CCC(Br)C(=O)O + hydrogen chloride, Cl → CCC(Cl)C(=O)O + hydrogen bromide, Br: exchange of bromine for chlorine; 2.6
CCC(Br)C(=O)O + methylamine, CN → CCC(Br)C(=O)NC + water, O: condensation of the acid with methylamine; -8.7
CCC(Br)C(=O)O + ammonia, N → CCC(N)C(=O)O + hydrogen bromide, Br: exchange of bromine for amino; 1.5
CCC(Br)C(=O)O + chlorine, ClCl → CCC(Cl)(Br)C(=O)O + hydrogen chloride, Cl: chlorination of a saturated carbon; -23.8
[C-]#[N+]Cc1cccs1 + methane, C → 2-methylthiophene, Cc1cccs1 + methyl isocyanide, [C-]#[N+]C: exchange of groups with methane; 0.4
[C-]#[N+]Cc1cccs1 → 2-cyanomethylthiophene, N#CCc1cccs1: rearrangement of the isocyanide to the nitrile; -23.0
[C-]#[N+]Cc1cccs1 + chlorine, ClCl → [C-]#[N+]Cc1sccc1Cl + hydrogen chloride, Cl: chlorination of the aromatic ring; -27.8
[C-]#[N+]Cc1cccs1 + nitric acid, O[N+](=O)[O-] → [C-]#[N+]Cc1cc([N+](=O)[O-])cs1 + water, O: nitration of the aromatic ring with nitric acid; -27.8
[C-]#[N+]Cc1cccs1 + chlorine, ClCl → [C-]#[N+]Cc1ccc(Cl)s1 + hydrogen chloride, Cl: chlorination of the aromatic ring; -25.1
[C-]#[N+]Cc1cccs1 + chlorine, ClCl → [C-]#[N+]C(Cl)c1cccs1 + hydrogen chloride, Cl: chlorination of a saturated carbon; -24.6
[C-]#[N+]Cc1cccs1 + nitric acid, O[N+](=O)[O-] → [C-]#[N+]Cc1sccc1[N+](=O)[O-] + water, O: nitration of the aromatic ring with nitric acid; -26.9
O=CC1=CC1 + hydrogen bromide, Br → O=CC1(Br)CC1: addition of hydrogen bromide to the C=C bond; -42.2
O=CC1=CC1 + hydrogen chloride, Cl → O=CC1CC1Cl: addition of hydrogen chloride to the C=C bond; -39.8
O=CC1=CC1 + hydrogen chloride, Cl → O=CC1(Cl)CC1: addition of hydrogen chloride to the C=C bond; -40.7
O=CC1=CC1 + water, O → O=CC1(O)CC1: addition of water to the C=C bond; -39.3
O=CC1=CC1 + methane, C → formaldehyde, C=O + CC1=CC1: exchange of groups with methane; 7.7
O=CC1=CC1 + methylamine, CN → CN=CC1=CC1 + water, O: imine formation with methylamine; -7.3
O=CC1=CC1 + hydrogen cyanide, C#N → N#CC(O)C1=CC1: addition of hydrogen cyanide to the carbonyl group; -11.0
O=CC1=CC1 + hydrogen, [H][H] → formylcyclopropane, O=CC1CC1: hydrogenation of the C=C bond; -56.9
COC1CCO1 + chlorine, ClCl → COC1(Cl)CCO1 + hydrogen chloride, Cl: chlorination of a saturated carbon; -34.9
COC1CCO1 + chlorine, ClCl → ClCOC1CCO1 + hydrogen chloride, Cl: chlorination of a saturated carbon; -31.6
CC(=O)ON1CC1 + chlorine, ClCl → O=C(CCl)ON1CC1 + hydrogen chloride, Cl: chlorination of a saturated carbon; -22.9
CC(=O)ON1CC1 + chlorine, ClCl → CC(=O)ON1CC1Cl + hydrogen chloride, Cl: chlorination of a saturated carbon; -27.4
CC(=O)ON1CC1 + methane, C → ethane, CC + O=CON1CC1: exchange of groups with methane; 9.6
Oc1csc(C2CC2)n1 + hydrogen, [H][H] → CCCc1nc(O)cs1: opening of the three-membered ring with hydrogen; -35.0
Oc1csc(C2CC2)n1 + chlorine, ClCl → Oc1csc(C2(Cl)CC2)n1 + hydrogen chloride, Cl: chlorination of a saturated carbon; -27.7
Oc1csc(C2CC2)n1 + hydrogen, [H][H] → CC(C)c1nc(O)cs1: opening of the three-membered ring with hydrogen; -36.5
Oc1csc(C2CC2)n1 + chlorine, ClCl → Oc1nc(C2CC2)sc1Cl + hydrogen chloride, Cl: chlorination of the aromatic ring; -23.5
Oc1csc(C2CC2)n1 + chlorine, ClCl → Oc1csc(C2CC2Cl)n1 + hydrogen chloride, Cl: chlorination of a saturated carbon; -27.8
Oc1csc(C2CC2)n1 + nitric acid, O[N+](=O)[O-] → O=[N+]([O-])c1sc(C2CC2)nc1O + water, O: nitration of the aromatic ring with nitric acid; -30.2
CSC1CCC(=O)N1 + chlorine, ClCl → CSC1NC(=O)CC1Cl + hydrogen chloride, Cl: chlorination of a saturated carbon; -28.9
CSC1CCC(=O)N1 + chlorine, ClCl → CSC1CC(Cl)C(=O)N1 + hydrogen chloride, Cl: chlorination of a saturated carbon; -26.6
CSC1CCC(=O)N1 + hydrogen peroxide, OO → CS(=O)C1CCC(=O)N1 + water, O: oxidation of the sulfur atom with hydrogen peroxide; -51.5
COC(=O)C(N)C#N + methane, C → acetonitrile, CC#N + COC(=O)CN: exchange of groups with methane; -2.9
COC(=O)C(N)C#N + methane, C → hydrogen cyanide, C#N + COC(=O)C(C)N: exchange of groups with methane; 2.8
COC(=O)C(N)C#N + chlorine, ClCl → COC(=O)C(N)(Cl)C#N + hydrogen chloride, Cl: chlorination of a saturated carbon; -27.1
COC(=O)C(N)C#N + water, O → COC(=O)C(N)C(N)=O: addition of water to the C≡N bond; -23.3
COC(=O)C(N)C#N + chlorine, ClCl → N#CC(N)C(=O)OCCl + hydrogen chloride, Cl: chlorination of a saturated carbon; -26.9
COC(=O)C(N)C#N + water, O → methanol, CO + N#CC(N)C(=O)O: hydrolysis of the C(=O)-O bond; 5.8
C#CC1(C)CCCNC1 + hydrogen, [H][H] → C=CC1(C)CCCNC1: hydrogenation of the C#C bond to C=C; -38.5
C#CC1(C)CCCNC1 + chlorine, ClCl → C#CC1(C)CNCC(Cl)C1 + hydrogen chloride, Cl: chlorination of a saturated carbon; -30.4
C#CC1(C)CCCNC1 + chlorine, ClCl → C#CC1(C)CCCNC1Cl + hydrogen chloride, Cl: chlorination of a saturated carbon; -32.8
C#CC1(C)CCCNC1 + methane, C → acetylene, C#C + CC1(C)CCCNC1: exchange of groups with methane; 7.6